# Isomers of C7H13BN2O3 (computed, gas phase, 298.15 K, from a machine-learned potential, ±0.01 eV)

| isomer | relative enthalpy (eV) |
| --- | --- |
| C=C[C@H](N/C=C\NC(C)=O)B(O)O | 0.000 |
| C=C[C@H](N/C=C/NC(C)=O)B(O)O | 0.130 |